Reaction enthalpies from bond strengths (computed, gas phase, 298.15 K, bond dissociation enthalpies in kJ/mol, ±2 kJ/mol)

COC(=O)CNCCc1ccccc1 + Cl → Clc1ccccc1 + CCNCC(=O)OC: ΔH 31.1 kJ/mol
  broken: C-C in COC(=O)CNCCc1ccccc1 431.5, Cl-H in Cl 431.1
  formed: C-Cl in Clc1ccccc1 405.4, C-H in CCNCC(=O)OC 426.1

C=Cc1ccc(C)cc1 + N → Cc1ccc(N)cc1 + C=C: ΔH 38.5 kJ/mol
  broken: C-C in C=Cc1ccc(C)cc1 485.8, N-H in N 448.6
  formed: C-N in Cc1ccc(N)cc1 433.8, C-H in C=C 462.1